**Calculated vibrations (isolated molecules, harmonic)**

C[C@H](CCCN)ON=O, C5H12N2O2

Harmonic vibrations (cm^-1): 28, 47, 76, 164, 192, 207, 225, 254, 274, 292, 370, 448, 475, 570, 609, 760, 819, 846, 869, 925, 958, 968, 1018, 1043, 1081, 1122, 1154, 1174, 1190, 1262, 1316, 1322, 1352, 1380, 1400, 1413, 1421, 1436, 1476, 1493, 1497, 1505, 1531, 1660, 1684, 2997, 3031, 3044, 3047, 3068, 3080, 3087, 3103, 3128, 3131, 3497, 3584
Zero-point energy: 113.1 kcal/mol
Entropy at 298.15 K (vibrations below 60 cm^-1 counted as 60): 426.1 J/(mol K)
Rotational constants (GHz): 2.016, 1.052, 0.831

C[C@H](CCCN)[N+](=O)[O-], C5H12N2O2

Harmonic vibrations (cm^-1): 36, 46, 82, 147, 157, 225, 230, 256, 295, 335, 389, 483, 551, 637, 739, 780, 843, 873, 908, 931, 979, 991, 1043, 1082, 1116, 1132, 1152, 1212, 1262, 1300, 1326, 1342, 1352, 1383, 1401, 1417, 1426, 1430, 1482, 1495, 1500, 1510, 1519, 1610, 1661, 3001, 3020, 3052, 3054, 3065, 3076, 3105, 3116, 3136, 3147, 3504, 3590
Zero-point energy: 114.3 kcal/mol
Entropy at 298.15 K (vibrations below 60 cm^-1 counted as 60): 422.2 J/(mol K)
Rotational constants (GHz): 2.793, 0.847, 0.748